## Calculated heats of reaction (gas phase, 298.15 K, ±0.7 kcal/mol)

| reaction | type | heat of reaction (kcal/mol) | Gibbs energy of reaction (kcal/mol) |
| --- | --- | --- | --- |
| ammonia, N + N#Cc1ccc(C(=O)O)cn1 = N#Cc1ccc(C(N)=O)cn1 + water, O | reverse of the hydrolysis of the C(=O)-N bond | -0.6 | -0.8 |